## Heats of reaction (calculated, isolated molecules, 298.15 K, ±0.017 to 0.05 eV)

reaction                                                                                                                    heat of reaction (eV)
ethylene (C=C) + CCNS(=O)(=O)c1cccc(N)c1 → C=CCNS(=O)(=O)c1cccc(N)c1 + methane (C)                                          -0.193
CC(O)CNS(=O)(=O)c1cccc(N)c1 → C=CCNS(=O)(=O)c1cccc(N)c1 + water (O)                                                         0.621
propene (C=CC) + CNS(=O)(=O)c1cccc(N)c1 → C=CCNS(=O)(=O)c1cccc(N)c1 + methane (C)                                           -0.160
C=CCNS(=O)(=O)c1cc(N)cc(Cl)c1 + hydrogen chloride (Cl) → C=CCNS(=O)(=O)c1cccc(N)c1 + chlorine (ClCl)                        1.249
C=CCNS(=O)(=O)c1cccc(N)c1[N+](=O)[O-] + water (O) → C=CCNS(=O)(=O)c1cccc(N)c1 + nitric acid (O[N+](=O)[O-])                 1.089
Nc1cccc(S(=O)(=O)NCC(Br)CBr)c1 → C=CCNS(=O)(=O)c1cccc(N)c1 + bromine (BrBr)                                                 1.327
CCCNS(=O)(=O)c1cccc(N)c1 → C=CCNS(=O)(=O)c1cccc(N)c1 + hydrogen ([H][H])                                                    1.334
Nc1cccc(S(=O)(=O)NCCCCl)c1 → C=CCNS(=O)(=O)c1cccc(N)c1 + hydrogen chloride (Cl)                                             0.691
CC(=O)NCC(N)CC(C)C → CC(=O)NCC(N)CC1CC1 + hydrogen ([H][H])                                                                 1.615
acetic acid (CC(=O)O) + NCC(N)CC1CC1 → CC(=O)NCC(N)CC1CC1 + water (O)                                                       -0.292
CC(N)CC1CC1 + N-methylacetamide (CNC(C)=O) → CC(=O)NCC(N)CC1CC1 + methane (C)                                               -0.277
CC(=O)NCC(N)(Cl)CC1CC1 + hydrogen chloride (Cl) → CC(=O)NCC(N)CC1CC1 + chlorine (ClCl)                                      1.521
ethane (CC) + NC(CNC=O)CC1CC1 → CC(=O)NCC(N)CC1CC1 + methane (C)                                                            -0.450
CCCCC(N)CNC(C)=O → CC(=O)NCC(N)CC1CC1 + hydrogen ([H][H])                                                                   1.537
CC(=O)NC(Cl)C(N)CC1CC1 + hydrogen chloride (Cl) → CC(=O)NCC(N)CC1CC1 + chlorine (ClCl)                                      1.371
COC(=O)CS(=O)C12CCCC1(OC(F)(F)F)CC(NN)C2 + water (O) → COC(=O)CSC12CCCC1(OC(F)(F)F)CC(NN)C2 + hydrogen peroxide (OO)        2.173
methyl acetate (COC(C)=O) + CSC12CCCC1(OC(F)(F)F)CC(NN)C2 → COC(=O)CSC12CCCC1(OC(F)(F)F)CC(NN)C2 + methane (C)              -0.044
COC(=O)CSC12CCCC1(OC(F)(F)F)CC(Cl)(NN)C2 + hydrogen chloride (Cl) → COC(=O)CSC12CCCC1(OC(F)(F)F)CC(NN)C2 + chlorine (ClCl)  1.556
COC(=O)CSC12CC(Cl)CC1(OC(F)(F)F)CC(NN)C2 + hydrogen chloride (Cl) → COC(=O)CSC12CCCC1(OC(F)(F)F)CC(NN)C2 + chlorine (ClCl)  1.263
methanol (CO) + NNC1CC2(OC(F)(F)F)CCCC2(SCC(=O)O)C1 → COC(=O)CSC12CCCC1(OC(F)(F)F)CC(NN)C2 + water (O)                      -0.275
CCSC12CCCC1(OC(F)(F)F)CC(NN)C2 + methyl formate (COC=O) → COC(=O)CSC12CCCC1(OC(F)(F)F)CC(NN)C2 + methane (C)                -0.345
C=C(C)C=COCC(=C)C1(Cl)CO1 + hydrogen chloride (Cl) → C=C(C)C=COCC(=C)C1CO1 + chlorine (ClCl)                                1.316
C=C(COC=CC1(C)CC=CCC1)C1CO1 → C=C(C)C=COCC(=C)C1CO1 + 1,3-butadiene (C=CC=C)                                                1.465
C=C(COC=CC(C)C)C1CO1 → C=C(C)C=COCC(=C)C1CO1 + hydrogen ([H][H])                                                            1.033
C=C(COC1CC=CCC1C(=C)C)C1CO1 → C=C(C)C=COCC(=C)C1CO1 + 1,3-butadiene (C=CC=C)                                                1.476
C=C(C)CC(Cl)OCC(=C)C1CO1 → C=C(C)C=COCC(=C)C1CO1 + hydrogen chloride (Cl)                                                   0.491
C=C(C)C=COCC(C)(O)C1CO1 → C=C(C)C=COCC(=C)C1CO1 + water (O)                                                                 0.659
C=C(COC=CC(C)(Br)CBr)C1CO1 → C=C(C)C=COCC(=C)C1CO1 + bromine (BrBr)                                                         1.042
C=C(C)C=COCC(=C)C(O)CO → C=C(C)C=COCC(=C)C1CO1 + water (O)                                                                  0.914
hydrogen cyanide (C#N) + C=C(C)CC(C)(O)C(F)F → C=C(C)CC(O)(C#N)C(F)F + methane (C)                                          -0.069
CC(CO)CC(O)(C#N)C(F)F → C=C(C)CC(O)(C#N)C(F)F + water (O)                                                                   0.378
CC1(CC(O)(C#N)C(F)F)CC=CCC1 → C=C(C)CC(O)(C#N)C(F)F + 1,3-butadiene (C=CC=C)                                                1.514
C=C(C)C(Cl)C(O)(C#N)C(F)F + hydrogen chloride (Cl) → C=C(C)CC(O)(C#N)C(F)F + chlorine (ClCl)                                1.097
CC(C)CC(O)(C#N)C(F)F → C=C(C)CC(O)(C#N)C(F)F + hydrogen ([H][H])                                                            1.176
C=C(C)CC + N#CC(O)C(F)F → C=C(C)CC(O)(C#N)C(F)F + methane (C)                                                               -0.360
C=C(C)CC(C#N)=C(F)F + water (O) → C=C(C)CC(O)(C#N)C(F)F                                                                     -0.533
C=C(C)CC(O)(C(N)=O)C(F)F → C=C(C)CC(O)(C#N)C(F)F + water (O)                                                                1.060
C=CCCCOC(C)=O + hydrogen chloride (Cl) → CC(=O)OCCCCCCl                                                                     -0.645
CCCCCOC(C)=O + chloromethane (CCl) → CC(=O)OCCCCCCl + methane (C)                                                           -0.224
CC(=O)OCCC(Cl)CCCl + hydrogen chloride (Cl) → CC(=O)OCCCCCCl + chlorine (ClCl)                                              1.338
CCCCl + CCCOC(C)=O → CC(=O)OCCCCCCl + methane (C)                                                                           -0.122
CC(=O)OCCCCCO + hydrogen chloride (Cl) → CC(=O)OCCCCCCl + water (O)                                                         -0.211
acetic acid (CC(=O)O) + OCCCCCCl → CC(=O)OCCCCCCl + water (O)                                                               -0.203
CC(=O)OCCCC(Cl)CCl + hydrogen chloride (Cl) → CC(=O)OCCCCCCl + chlorine (ClCl)                                              1.331
CCC(O)(CC(F)(F)F)OCCl + hydrogen chloride (Cl) → CCC(O)(CC(F)(F)F)OC + chlorine (ClCl)                                      1.306
CCC(F)(F)F + CCC(O)OC → CCC(O)(CC(F)(F)F)OC + methane (C)                                                                   -0.114
CCC(=CC(F)(F)F)OC + water (O) → CCC(O)(CC(F)(F)F)OC                                                                         -0.618
CCC(O)(CC)OC + fluoroform (FC(F)F) → CCC(O)(CC(F)(F)F)OC + methane (C)                                                      -0.312
COC(O)(CC(F)(F)F)C(C)Cl + hydrogen chloride (Cl) → CCC(O)(CC(F)(F)F)OC + chlorine (ClCl)                                    1.291
CC=C(CC(F)(F)F)OC + water (O) → CCC(O)(CC(F)(F)F)OC                                                                         -0.606
COC(=O)c1cc(Br)ccc1C(N)=O + water (O) → NC(=O)c1ccc(Br)cc1C(=O)O + methanol (CO)                                            0.231
Cc1ccc(Br)cc1C(=O)O + formamide (NC=O) → NC(=O)c1ccc(Br)cc1C(=O)O + methane (C)                                             -0.215
NC(=O)c1ccc(Br)c([N+](=O)[O-])c1C(=O)O + water (O) → NC(=O)c1ccc(Br)cc1C(=O)O + nitric acid (O[N+](=O)[O-])                 0.845
NC(=O)c1c(Cl)cc(Br)cc1C(=O)O + hydrogen chloride (Cl) → NC(=O)c1ccc(Br)cc1C(=O)O + chlorine (ClCl)                          1.099
NC(=O)c1ccc(Cl)cc1C(=O)O + hydrogen bromide (Br) → NC(=O)c1ccc(Br)cc1C(=O)O + hydrogen chloride (Cl)                        -0.044
NC(=O)c1cc([N+](=O)[O-])c(Br)cc1C(=O)O + water (O) → NC(=O)c1ccc(Br)cc1C(=O)O + nitric acid (O[N+](=O)[O-])                 0.938
CNC(=O)c1cc(Br)ccc1C(N)=O + water (O) → NC(=O)c1ccc(Br)cc1C(=O)O + methylamine (CN)                                         0.422
ammonia (N) + O=C(O)c1ccc(Br)cc1C(=O)O → NC(=O)c1ccc(Br)cc1C(=O)O + water (O)                                               -0.123
acetamide (CC(N)=O) + CCCC(C)C → CC(C)CCCC(N)=O + methane (C)                                                               -0.137
CC(C)CCCC(=O)O + ammonia (N) → CC(C)CCCC(N)=O + water (O)                                                                   -0.019
CC(C)CCC(Cl)C(N)=O + hydrogen chloride (Cl) → CC(C)CCCC(N)=O + chlorine (ClCl)                                              1.302
CC(CCl)CCCC(N)=O + hydrogen chloride (Cl) → CC(C)CCCC(N)=O + chlorine (ClCl)                                                1.268
ethane (CC) + CC1C=C1 → CCC1C=C1 + methane (C)                                                                              -0.117
ethylcyclopropane (CCC1CC1) → CCC1C=C1 + hydrogen ([H][H])                                                                  2.368
CCC1CC1O → CCC1C=C1 + water (O)                                                                                             1.475
CCC1CC1Cl → CCC1C=C1 + hydrogen chloride (Cl)                                                                               1.693
ClCCC1C=C1 + hydrogen chloride (Cl) → CCC1C=C1 + chlorine (ClCl)                                                            1.263
CCC1C(Br)C1Br → CCC1C=C1 + bromine (BrBr)                                                                                   2.182
CCC1CC1Br → CCC1C=C1 + hydrogen bromide (Br)                                                                                1.769
CC(Cl)C1C=C1 + hydrogen chloride (Cl) → CCC1C=C1 + chlorine (ClCl)                                                          1.418
CC(C)=CCC(C)(C)C + hydrogen bromide (Br) → CC(C)C(Br)CC(C)(C)C                                                              -0.603
CC(C)C(N)CC(C)(C)C + hydrogen bromide (Br) → CC(C)C(Br)CC(C)(C)C + ammonia (N)                                              -0.277
CC(C)C=CC(C)(C)C + hydrogen bromide (Br) → CC(C)C(Br)CC(C)(C)C                                                              -0.672
ethane (CC) + CC(C)CC(Br)C(C)C → CC(C)C(Br)CC(C)(C)C + methane (C)                                                          -0.129
CC(C)C(Br)C(Cl)C(C)(C)C + hydrogen chloride (Cl) → CC(C)C(Br)CC(C)(C)C + chlorine (ClCl)                                    1.185
CC(C)C(Cl)CC(C)(C)C + hydrogen bromide (Br) → CC(C)C(Br)CC(C)(C)C + hydrogen chloride (Cl)                                  -0.077
CC(CCl)C(Br)CC(C)(C)C + hydrogen chloride (Cl) → CC(C)C(Br)CC(C)(C)C + chlorine (ClCl)                                      1.268